# Computed conformers (isolated molecules, atoms numbered as in the SMILES, hydrogens last, from a machine-learned potential, ±0.1 kcal/mol)

## O=C(N[C@@H]1CC[C@H](NO)CC1)c1ncn(C(F)F)n1

{"conformer": "1", "shape": "O1-C2-N3-C4 -5°; C2-N3-C4-C5 -81°; C6-C7-N8-O9 55°; C7-N8-O9-H28 124°; O1-C2-C12-N13 -6°; N3 on C4 equatorial; N8 on C7 axial", "relative_energy_kcal_per_mol": 0.00}
{"conformer": "2", "shape": "O1-C2-N3-C4 -3°; C2-N3-C4-C5 -81°; C6-C7-N8-O9 -74°; C7-N8-O9-H28 128°; O1-C2-C12-N13 179°; N3 on C4 equatorial; N8 on C7 axial", "relative_energy_kcal_per_mol": 0.09}
{"conformer": "3", "shape": "O1-C2-N3-C4 -2°; C2-N3-C4-C5 -82°; C6-C7-N8-O9 55°; C7-N8-O9-H28 123°; O1-C2-C12-N13 180°; N3 on C4 equatorial; N8 on C7 axial", "relative_energy_kcal_per_mol": 0.81}
{"conformer": "4", "shape": "O1-C2-N3-C4 -5°; C2-N3-C4-C5 -80°; C6-C7-N8-O9 -74°; C7-N8-O9-H28 128°; O1-C2-C12-N13 -5°; N3 on C4 equatorial; N8 on C7 axial", "relative_energy_kcal_per_mol": 1.88}
{"conformer": "5", "shape": "O1-C2-N3-C4 -3°; C2-N3-C4-C5 -80°; C6-C7-N8-O9 172°; C7-N8-O9-H28 126°; O1-C2-C12-N13 177°", "relative_energy_kcal_per_mol": 2.88}

## O=C(N[C@@H]1CC[C@@H](NO)CC1)c1ncn(C(F)F)n1

{"conformer": "1", "shape": "O1-C2-N3-C4 -1°; C2-N3-C4-C5 -79°; C6-C7-N8-O9 -165°; C7-N8-O9-H28 -126°; O1-C2-C12-N13 179°; N3 on C4 equatorial; N8 on C7 equatorial", "relative_energy_kcal_per_mol": 0.00}
{"conformer": "2", "shape": "O1-C2-N3-C4 -3°; C2-N3-C4-C5 -82°; C6-C7-N8-O9 71°; C7-N8-O9-H28 -124°; O1-C2-C12-N13 178°; N3 on C4 equatorial; N8 on C7 equatorial", "relative_energy_kcal_per_mol": 0.98}
{"conformer": "3", "shape": "O1-C2-N3-C4 1°; C2-N3-C4-C5 -159°; C6-C7-N8-O9 -166°; C7-N8-O9-H28 -124°; O1-C2-C12-N13 -2°; N3 on C4 equatorial; N8 on C7 equatorial", "relative_energy_kcal_per_mol": 2.05}
{"conformer": "4", "shape": "O1-C2-N3-C4 -1°; C2-N3-C4-C5 63°; C6-C7-N8-O9 71°; C7-N8-O9-H28 -125°; O1-C2-C12-N13 179°; N3 on C4 equatorial; N8 on C7 equatorial", "relative_energy_kcal_per_mol": 2.25}
{"conformer": "5", "shape": "O1-C2-N3-C4 -4°; C2-N3-C4-C5 -80°; C6-C7-N8-O9 71°; C7-N8-O9-H28 -124°; O1-C2-C12-N13 -8°; N3 on C4 equatorial; N8 on C7 equatorial", "relative_energy_kcal_per_mol": 2.81}

## O=C(N[C@H]1CC[C@](O)(C(F)F)SC1)c1nnn[nH]1

{"conformer": "1", "shape": "O1-C2-N3-C4 -1°; C2-N3-C4-C5 159°; C6-C7-O8-H25 -178°; C6-C7-C9-F10 172°; O1-C2-C14-N15 178°; N3 on C4 equatorial; O8 on C7 axial; C9 on C7 equatorial", "relative_energy_kcal_per_mol": 0.00}
{"conformer": "2", "shape": "O1-C2-N3-C4 2°; C2-N3-C4-C5 87°; C6-C7-O8-H25 -178°; C6-C7-C9-F10 56°; O1-C2-C14-N15 -179°; N3 on C4 equatorial; O8 on C7 axial; C9 on C7 equatorial", "relative_energy_kcal_per_mol": 0.74}
{"conformer": "3", "shape": "O1-C2-N3-C4 -2°; C2-N3-C4-C5 -63°; C6-C7-O8-H25 174°; C6-C7-C9-F10 -64°; O1-C2-C14-N15 179°; N3 on C4 equatorial; O8 on C7 axial; C9 on C7 equatorial", "relative_energy_kcal_per_mol": 1.98}
{"conformer": "4", "shape": "O1-C2-N3-C4 -9°; C2-N3-C4-C5 163°; C6-C7-O8-H25 174°; C6-C7-C9-F10 -58°; O1-C2-C14-N15 174°; hydrogen bond N3-H···O8 2.11 Å", "relative_energy_kcal_per_mol": 2.41}
{"conformer": "5", "shape": "O1-C2-N3-C4 -2°; C2-N3-C4-C5 -64°; C6-C7-O8-H25 163°; C6-C7-C9-F10 -61°; O1-C2-C14-N15 180°; N3 on C4 equatorial; O8 on C7 axial; C9 on C7 equatorial", "relative_energy_kcal_per_mol": 3.18}

## O=C(NC1CCC1)C1CCCCCC1

{"conformer": "1", "shape": "O1-C2-N3-C4 0°; C2-N3-C4-C5 141°; O1-C2-C8-C9 -76°", "relative_energy_kcal_per_mol": 0.00}
{"conformer": "2", "shape": "O1-C2-N3-C4 -7°; C2-N3-C4-C5 -77°; O1-C2-C8-C9 -18°", "relative_energy_kcal_per_mol": 0.84}
{"conformer": "3", "shape": "O1-C2-N3-C4 3°; C2-N3-C4-C5 -142°; O1-C2-C8-C9 -77°", "relative_energy_kcal_per_mol": 1.23}
{"conformer": "4", "shape": "O1-C2-N3-C4 -4°; C2-N3-C4-C5 -90°; O1-C2-C8-C9 86°", "relative_energy_kcal_per_mol": 1.33}
{"conformer": "5", "shape": "O1-C2-N3-C4 171°; C2-N3-C4-C5 174°; O1-C2-C8-C9 -33°", "relative_energy_kcal_per_mol": 2.65}